Relaxed molecules: calculated positions (Å); atoms in no particular order

atom,x (Å),y (Å),z (Å)
C1,-1.287,2.493,-1.238
H2,0.891,0.769,0.610
C3,2.404,-1.534,0.645
H4,2.560,-3.098,2.149
O5,-2.239,0.489,-1.464
H6,3.233,-3.483,0.554
H7,0.730,-1.798,1.839
C8,-1.453,2.220,-2.635
O9,2.912,-0.885,-0.255
H10,-2.349,0.381,-3.528
H11,-1.180,2.848,-3.464
C12,-1.861,1.040,0.856
H13,-0.858,3.370,-0.787
C14,0.383,-0.197,0.541
C15,-2.031,0.999,-2.710
H16,4.092,-2.376,1.615
C17,-0.949,-0.111,1.245
O18,-1.265,-0.901,2.105
N19,1.167,-1.249,1.117
C20,3.105,-2.699,1.297
H21,0.212,-0.363,-0.527
C22,-1.780,1.416,-0.576
H23,-2.874,0.768,1.148
H24,-1.560,1.901,1.457

Bonds of each atom but hydrogen, with their lengths:
C1: C8 1.433, H13 1.075, C22 1.357
C3: O9 1.220, N19 1.354, C20 1.508
O5: C15 1.362, C22 1.363
C8: C1 1.433, H11 1.075, C15 1.353
O9: C3 1.220
C12: C17 1.519, C22 1.483, H23 1.089, H24 1.092
C14: H2 1.094, C17 1.509, N19 1.433, H21 1.094
C15: O5 1.362, C8 1.353, H10 1.073
C17: C12 1.519, C14 1.509, O18 1.210
O18: C17 1.210
N19: C3 1.354, H7 1.007, C14 1.433
C20: C3 1.508, H4 1.087, H6 1.088, H16 1.086
C22: C1 1.357, O5 1.363, C12 1.483

Double bonds: C3=O9, C17=O18
Aromatic bonds: C1:C8, C1:C22, O5:C15, O5:C22, C8:C15

SMILES: CC(=O)NCC(=O)Cc1ccco1

Atoms in the order of the SMILES: C20, C3, O9, N19, C14, C17, O18, C12, C22, C1, C8, C15, O5

---

atom,x (Å),y (Å),z (Å)
H1,-1.987,-1.228,1.275
H2,-1.700,1.340,-0.656
O3,0.314,-0.246,-2.303
H4,0.434,0.631,-1.928
C5,-0.851,0.670,1.217
H6,2.448,0.736,0.128
H7,1.027,-2.106,-2.037
C8,1.177,-1.053,-0.150
C9,-0.144,-1.557,0.342
H10,1.970,-1.718,0.209
H11,-0.362,-2.604,0.166
H12,-2.889,1.132,0.651
C13,0.544,1.123,0.904
C14,1.253,-1.100,-1.684
H15,2.272,-0.851,-1.998
C16,-1.876,1.456,0.412
H17,0.801,2.137,1.185
C18,-1.048,-0.794,0.956
C19,1.456,0.344,0.319
F20,-1.783,2.807,0.720
H21,-1.060,0.882,2.271

Bonds of each atom but hydrogen, with their lengths:
O3: H4 0.961, C14 1.412
C5: C13 1.500, C16 1.522, C18 1.500, H21 1.095
C8: C9 1.497, H10 1.095, C14 1.537, C19 1.500
C9: C8 1.497, H11 1.084, C18 1.333
C13: C5 1.500, H17 1.083, C19 1.334
C14: O3 1.412, H7 1.090, C8 1.537, H15 1.095
C16: H2 1.089, C5 1.522, H12 1.090, F20 1.389
C18: H1 1.083, C5 1.500, C9 1.333
C19: H6 1.084, C8 1.500, C13 1.334
F20: C16 1.389

Double bonds: C9=C18, C13=C19

C5 [C@H]: H21, C16, C13 anticlockwise seen from C18

SMILES: OC[C@@H]1C=C[C@H](CF)C=C1

Atoms in the order of the SMILES: O3, C14, C8, C9, C18, C5, C16, F20, C13, C19

---

atom,x (Å),y (Å),z (Å)
Si1,2.239,-1.962,0.539
H2,-1.667,-2.111,-1.959
H3,-1.945,3.076,1.018
H4,-1.734,-1.428,-0.244
C5,-0.560,0.904,0.959
H6,-0.096,1.620,-0.995
C7,-0.614,1.773,-0.059
H8,-1.129,1.101,1.861
C9,0.138,-1.344,-1.208
F10,-2.349,3.086,-0.932
C11,-1.155,-1.650,-1.129
H12,2.856,-2.676,-0.593
H13,3.273,-1.262,1.322
C14,0.955,-0.728,-0.103
H15,0.686,-1.564,-2.117
C16,-1.418,3.001,0.066
H17,1.526,-2.922,1.408
H18,-0.086,-0.912,1.715
H19,1.521,0.114,-0.513
N20,0.199,-0.237,1.030
F21,-0.643,4.120,-0.068

Bonds of each atom but hydrogen, with their lengths:
Si1: H12 1.474, H13 1.474, C14 1.893, H17 1.478
C5: C7 1.340, H8 1.085, N20 1.372
C7: C5 1.340, H6 1.081, C16 1.473
C9: C11 1.331, C14 1.506, H15 1.084
F10: C16 1.367
C11: H2 1.079, H4 1.081, C9 1.331
C14: Si1 1.893, C9 1.506, H19 1.094, N20 1.448
C16: H3 1.091, C7 1.473, F10 1.367, F21 1.368
N20: C5 1.372, C14 1.448, H18 1.003
F21: C16 1.368

Double bonds: C5=C7, C9=C11

C14 [C@H]: H19, Si1, N20 anticlockwise seen from C9
C5=C7 E: N20 and C16 on opposite sides

SMILES: C=C[C@H]([SiH3])N/C=C/C(F)F

Atoms in the order of the SMILES: C11, C9, C14, Si1, N20, C5, C7, C16, F21, F10

---

atom,x (Å),y (Å),z (Å)
O1,0.290,-1.270,-0.935
C2,-0.746,-0.628,1.222
H3,0.148,-3.384,-0.772
C4,0.154,-1.554,0.461
C5,-0.202,0.772,1.421
N6,1.059,1.005,0.838
H7,-1.449,-2.476,-0.731
C8,0.208,2.014,-1.263
F9,0.482,1.559,-2.484
C10,1.264,1.532,-0.287
F11,-1.018,1.628,-0.935
O12,-0.735,1.598,2.115
H13,-0.972,-1.030,2.211
H14,2.281,1.685,-0.633
F15,0.224,3.349,-1.318
H16,1.090,-1.819,0.941
H17,-1.694,-0.512,0.694
C18,-0.383,-2.470,-0.543

Bonds of each atom but hydrogen, with their lengths:
O1: C4 1.431, C18 1.431
C2: C4 1.499, C5 1.515, H13 1.091, H17 1.091
C4: O1 1.431, C2 1.499, H16 1.085, C18 1.461
C5: C2 1.515, N6 1.409, O12 1.203
N6: C5 1.409, C10 1.259
C8: F9 1.332, C10 1.517, F11 1.327, F15 1.336
F9: C8 1.332
C10: N6 1.259, C8 1.517, H14 1.085
F11: C8 1.327
O12: C5 1.203
F15: C8 1.336
C18: O1 1.431, H3 1.082, C4 1.461, H7 1.082

Double bonds: C5=O12, N6=C10

N6=C10 Z: C5 and C8 on the same side

SMILES: O=C(C[C@H]1CO1)/N=C\C(F)(F)F

Atoms in the order of the SMILES: O12, C5, C2, C4, C18, O1, N6, C10, C8, F11, F9, F15

---

atom,x (Å),y (Å),z (Å)
H1,-2.029,-0.661,-1.473
H2,-0.718,0.948,0.878
C3,2.766,-0.613,0.246
H4,0.522,-0.312,-1.637
H5,2.187,-1.199,0.956
H6,2.885,-1.141,-0.700
S7,1.902,0.939,-0.040
F8,-3.240,0.700,1.257
O9,1.571,1.496,1.289
C10,-2.000,-0.116,-0.540
C11,-0.735,0.392,-0.052
C12,-3.160,0.043,0.095
C13,0.425,0.208,-0.691
H14,3.740,-0.361,0.658
H15,-4.117,-0.322,-0.245

Bonds of each atom but hydrogen, with their lengths:
C3: H5 1.088, H6 1.090, S7 1.799, H14 1.087
S7: C3 1.799, O9 1.479, C13 1.772
F8: C12 1.337
O9: S7 1.479
C10: H1 1.081, C11 1.448, C12 1.332
C11: H2 1.084, C10 1.448, C13 1.337
C12: F8 1.337, C10 1.332, H15 1.079
C13: H4 1.084, S7 1.772, C11 1.337

Double bonds: S7=O9, C10=C12, C11=C13

C13=C11 E: S7 and C10 on opposite sides
C10=C12 Z: C11 and F8 on the same side

SMILES: C[S@](=O)/C=C/C=C\F

Atoms in the order of the SMILES: C3, S7, O9, C13, C11, C10, C12, F8

---

atom,x (Å),y (Å),z (Å)
C1,-0.358,2.402,-1.528
C2,-1.158,0.930,0.219
H3,-1.515,1.329,2.292
Si4,0.966,-1.475,1.226
C5,0.152,-0.044,2.205
H6,-2.301,-0.028,-2.834
C7,-0.427,2.050,-0.186
H8,-1.060,1.199,-4.605
C9,-0.330,-2.791,0.964
H10,-1.934,-0.294,1.776
H11,-0.034,-0.452,3.205
C12,-0.965,2.066,-3.952
H13,-0.802,-3.078,1.905
C14,-1.837,0.201,-0.754
N15,1.951,1.834,2.474
H16,2.246,-1.672,-0.858
C17,-1.023,1.662,-2.506
H18,0.908,-0.536,-1.076
H19,2.362,-0.037,-0.208
C20,-1.194,0.499,1.661
H21,-0.025,2.566,-4.182
H22,-2.426,-0.659,-0.462
H23,-1.108,-2.462,0.277
H24,3.050,-1.333,2.550
C25,1.680,-0.870,-0.383
H26,0.225,3.266,-1.820
H27,1.936,-2.500,3.269
C28,1.140,1.012,2.375
C29,-1.769,0.560,-2.097
H30,2.865,-2.934,1.835
C31,2.328,-2.120,2.325
H32,0.104,2.641,0.547
H33,-1.774,2.754,-4.194
H34,0.129,-3.686,0.540

Bonds of each atom but hydrogen, with their lengths:
C1: C7 1.389, C17 1.395, H26 1.082
C2: C7 1.397, C14 1.393, C20 1.505
Si4: C5 1.915, C9 1.866, C25 1.861, C31 1.865
C5: Si4 1.915, H11 1.096, C20 1.550, C28 1.456
C7: C1 1.389, C2 1.397, H32 1.081
C9: Si4 1.866, H13 1.091, H23 1.089, H34 1.092
C12: H8 1.090, C17 1.502, H21 1.089, H33 1.089
C14: C2 1.393, H22 1.082, C29 1.392
N15: C28 1.159
C17: C1 1.395, C12 1.502, C29 1.392
C20: C2 1.505, H3 1.091, C5 1.550, H10 1.091
C25: Si4 1.861, H16 1.090, H18 1.090, H19 1.091
C28: C5 1.456, N15 1.159
C29: H6 1.083, C14 1.392, C17 1.392
C31: Si4 1.865, H24 1.091, H27 1.091, H30 1.091

Triple bond: N15#C28
Aromatic bonds: C1:C7, C1:C17, C2:C7, C2:C14, C14:C29, C17:C29

C5 [C@H]: H11, C28, Si4 anticlockwise seen from C20

SMILES: Cc1ccc(C[C@H](C#N)[Si](C)(C)C)cc1

Atoms in the order of the SMILES: C12, C17, C1, C7, C2, C20, C5, C28, N15, Si4, C25, C9, C31, C14, C29